Geometry (calculated, isolated molecules, Å, at the energy minimum)

17
C6H8O3
C 0.83 -0.86 0.57
C -0.96 -0.66 2.19
H 2.07 1.31 -1.52
H -1.55 -0.04 0.45
H 1.58 -0.06 -2.49
H -0.07 -2.50 1.51
O -1.93 -0.54 1.18
H -0.62 0.32 2.53
H 0.98 -1.54 2.56
C 1.13 -0.24 -0.43
O 0.16 2.00 -3.10
O -1.03 1.22 -1.37
C 1.29 0.55 -1.63
H -1.45 -1.16 3.03
C 0.25 -1.48 1.75
H -0.69 2.42 -3.27
C 0.00 1.27 -1.98

Structure: O=C(O)CC#CCCO

24
C9H10N2O3
C 2.17 -0.87 -1.48
H 0.56 -1.04 -2.81
C 3.34 -0.71 -1.24
C -2.43 -1.34 2.45
H 0.36 -1.92 -1.29
H 4.38 -0.60 -1.04
H 0.91 3.35 -1.00
C 0.39 1.48 -1.82
C -1.40 -1.14 1.37
N -0.96 0.14 1.20
C 0.16 0.43 0.35
H -3.25 -1.92 2.04
H -2.80 -0.41 2.87
H -1.97 -1.93 3.25
H -1.15 0.83 1.92
H 1.06 -0.11 0.68
O -0.99 -2.05 0.67
C -0.04 0.18 -1.15
O 0.46 2.57 1.48
O 0.48 1.70 -3.00
C 0.45 1.92 0.46
N 0.66 2.40 -0.81
C 0.74 -1.00 -1.74
H -1.11 0.04 -1.36

Structure: C#CC[C@@H]1C(=O)NC(=O)[C@H]1NC(C)=O

15
C5H7N3
N -0.52 -0.23 -2.13
H -0.55 -1.10 1.84
H 0.10 -2.35 -0.06
C 0.36 -0.71 1.40
C 0.19 0.83 1.20
H 1.18 -0.94 2.08
H -1.37 1.41 -2.99
N -0.85 1.74 -1.04
C -0.10 -0.34 -0.87
N -0.95 1.03 -2.16
C -0.30 0.87 -0.21
H 1.61 -1.46 -0.25
H 1.14 1.35 1.29
C 0.55 -1.36 -0.00
H -0.50 1.26 1.92

Structure: C1Cc2n[nH]nc2C1

13
C5H4N4
H -1.53 1.61 2.39
N 1.00 0.66 -1.18
H 1.87 -0.56 -2.58
H -0.49 -2.70 0.04
C 0.19 0.60 -0.13
N 0.72 -1.72 -1.33
N -1.18 -0.27 1.50
C -0.09 -1.75 -0.27
C 1.21 -0.54 -1.72
H -0.01 2.58 0.60
N -0.24 1.61 0.68
C -1.06 1.03 1.62
C -0.39 -0.56 0.39

Structure: c1ncc2nc[nH]c2n1

51
C17H31NOSi
H -0.54 -1.92 -2.31
C -0.76 3.19 2.75
C -2.29 2.21 -0.45
H -3.35 1.94 -0.36
H -2.94 2.79 2.31
C -1.54 -3.79 0.44
H -0.24 -4.12 -1.23
H -0.78 -3.39 2.43
H 1.39 -0.01 -3.72
C 0.17 -1.53 -0.31
H 1.04 -2.16 -0.46
H -2.50 -3.29 0.64
C 2.08 0.65 -3.18
H 4.12 -1.35 -1.82
C -1.99 3.40 0.45
C -1.29 1.41 1.62
H -1.67 0.62 2.27
H -0.35 4.19 2.61
C -0.11 0.97 -0.58
H 0.53 -1.36 1.80
H -1.00 3.80 0.19
H -1.98 0.10 0.01
H -1.16 -1.21 1.37
H 3.05 0.58 -3.67
N 0.63 -0.18 -0.65
H 3.27 -1.93 -0.40
C -0.25 -1.75 1.14
C -1.45 1.05 0.11
H -1.92 -3.92 -1.68
Si 2.23 0.13 -1.40
H 0.59 1.38 2.87
H 1.71 1.67 -3.27
C -0.48 -3.24 1.39
C -1.15 -3.55 -1.01
C 0.04 2.00 2.16
H 0.71 2.31 1.37
H -2.72 4.21 0.36
H 4.28 1.32 -0.76
H -0.98 3.04 3.80
H -2.08 2.40 -1.50
O 0.39 1.99 -1.05
H -1.82 -1.51 -1.18
H 3.30 0.96 0.66
H 2.86 2.31 -0.40
C -1.95 2.79 1.85
C -0.89 -2.07 -1.28
H 2.64 -2.27 -2.02
C 3.13 -1.52 -1.40
C 3.25 1.30 -0.38
H -1.69 -4.85 0.62
H 0.45 -3.79 1.25

Structure: C[Si](C)(C)N(C(=O)[C@@H]1CC[C@@H]2CC[C@@H]21)C1CCCCC1

51
C17H31NOSi
H -0.09 0.55 -4.14
C -0.36 -3.10 1.68
H -0.57 1.98 0.43
C -0.86 -1.31 -0.09
C 0.67 0.57 -0.61
H -3.90 0.85 -2.45
C 0.21 2.00 -0.34
C -3.18 0.71 -1.64
C -0.43 -2.98 3.24
C 0.51 0.38 3.01
C 0.29 -0.42 4.33
H -1.47 -2.86 3.56
H 0.05 1.36 2.92
H 2.11 -0.51 -1.78
H 3.36 3.42 -0.57
C -0.17 -0.82 2.31
C 2.97 1.39 -1.17
H -0.70 -0.24 4.73
H 1.44 0.89 -2.60
H -2.30 -1.50 -4.19
H 1.58 0.45 2.78
H -2.72 -2.30 -2.66
H 1.03 -0.32 5.12
Si -1.63 -0.09 -2.29
O -1.94 -1.85 -0.28
C 0.02 -1.70 1.08
N -0.46 -0.31 -0.95
C 1.80 0.52 -1.64
H -0.24 2.43 -1.23
C -0.90 1.03 -3.60
C -1.96 -1.70 -3.17
H 0.40 -3.83 1.39
H 1.08 0.20 0.32
H -0.01 -3.85 3.73
H 1.05 3.89 0.27
H -3.64 0.10 -0.87
C 2.52 2.82 -0.91
H 3.38 0.97 -0.25
H -1.24 -0.70 2.46
H 2.17 3.26 -1.85
H -1.31 -3.43 1.26
H 1.07 -1.71 0.77
H 1.40 -1.88 3.24
H 3.77 1.36 -1.91
H -1.05 -2.30 -3.24
C 0.34 -1.69 3.44
H -2.96 1.70 -1.22
H 1.76 2.49 1.07
H -1.70 1.20 -4.33
H -0.56 2.00 -3.26
C 1.39 2.86 0.11

Structure: C[Si](C)(C)N(C(=O)[C@@H]1CC[C@@H]2CC[C@H]21)C1CCCCC1